Computed positions (Å) and forces (eV/Å, ±0.009), distorted molecules. Atoms in the order of the SMILES, hydrogens last

N#CC[C@@H]1O[C@H]1Br

Energy above the relaxed shape: 0.418 eV

11
positions, forces
N -2.804 -1.063 -0.060 -3.129 -0.993 -1.477
C -1.824 -0.772 0.415 3.625 1.499 1.498
C -0.516 -0.374 0.985 0.674 -1.085 -1.319
C 0.620 -0.307 -0.163 -2.016 -1.361 2.481
O 1.767 0.430 0.325 -1.028 -0.043 -1.575
C 0.889 0.943 -0.736 2.023 0.483 -0.488
Br 1.656 1.109 -2.489 -0.071 -0.199 0.293
H -0.270 -1.197 1.685 0.229 0.679 -0.210
H -0.575 0.583 1.513 0.037 -0.287 -0.190
H 0.733 -1.215 -0.765 0.355 0.236 0.445
H 0.359 1.820 -0.534 -0.698 1.072 0.542

C[S@@](=O)C[C@@H](Cl)CO

Energy above the relaxed shape: 6.555 eV

17
positions, forces
C -2.098 0.196 0.901 6.095 5.519 -7.313
S -0.493 -0.188 1.600 -3.435 2.072 5.349
O -0.233 -1.592 1.597 0.392 -3.928 -1.452
C 0.516 0.749 0.721 6.276 0.960 6.855
C 0.851 0.562 -0.550 -1.544 4.048 -10.544
Cl 2.080 1.886 -1.211 -0.515 -1.147 0.948
C 1.065 -0.745 -1.269 1.858 5.125 -4.040
O 0.024 -1.446 -1.129 -7.274 -5.717 2.255
H -2.147 1.507 0.808 -0.129 -4.126 0.552
H -2.775 -0.259 1.398 -4.785 -2.710 3.364
H -1.939 -0.197 -0.219 -1.134 0.809 2.252
H 0.488 1.730 1.285 0.038 -0.675 -1.506
H 1.795 0.229 1.256 -3.133 1.329 -0.414
H -0.056 0.966 -1.170 1.155 -0.478 0.719
H 1.302 -0.459 -2.580 -0.603 -0.866 4.076
H 1.849 -1.146 -0.848 4.937 -2.415 1.567
H -0.220 -1.973 -0.196 1.800 2.199 -2.669

O=[N+]([O-])/C=C/COO

Energy above the relaxed shape: 6.446 eV

13
positions, forces
O 0.512 2.239 -2.097 -2.066 -2.116 3.986
N -0.517 1.969 -1.077 9.901 -0.938 -6.688
O -1.393 2.666 -1.213 -6.753 3.209 1.612
C -0.330 0.895 -0.158 2.802 -1.409 -3.109
C 0.732 -0.042 -0.407 -6.809 2.554 7.861
C 0.976 -0.906 0.812 -13.822 -6.858 -13.884
O -0.194 -1.267 1.559 7.200 4.620 5.496
O -1.230 -1.714 0.981 -4.475 -0.471 -5.815
H -1.265 0.902 0.267 -1.589 -1.201 2.275
H 1.431 0.318 -0.963 4.397 1.536 -3.831
H 1.668 -0.831 1.338 10.947 1.274 8.302
H 0.952 -2.023 -0.028 1.187 2.074 2.414
H -1.465 -2.398 1.542 -0.920 -2.275 1.382

COC[C@@H]1NC(=O)[C@H]1CC(=O)O

Energy above the relaxed shape: 0.625 eV

23
positions, forces
C 0.129 2.121 3.037 0.048 0.000 0.010
O 0.655 1.105 2.212 -0.088 0.168 0.112
C -0.076 0.980 1.011 0.292 -1.541 0.226
C 0.596 -0.192 0.245 0.248 8.952 -5.082
N 1.933 0.288 -0.298 -0.450 -0.848 0.743
C 1.620 0.235 -1.625 -0.356 -0.170 0.657
O 2.252 0.410 -2.634 -0.011 0.112 -0.038
C 0.165 -0.156 -1.301 0.173 -0.982 0.704
C -0.266 -1.501 -1.833 -0.054 0.038 -0.294
C -1.611 -1.907 -1.300 0.039 0.014 -0.031
O -2.260 -1.287 -0.497 0.000 -0.011 0.010
O -2.022 -3.077 -1.822 -0.027 -0.015 0.019
H -0.912 1.917 3.299 -0.025 -0.015 0.005
H 0.729 2.147 3.942 -0.003 0.016 0.002
H 0.182 3.095 2.540 0.000 0.005 0.002
H -1.113 0.688 1.209 -0.083 0.122 0.097
H -0.076 1.932 0.466 0.190 -0.295 -0.242
H 0.582 -1.035 0.704 0.034 -5.443 2.918
H 2.776 0.540 0.192 0.102 -0.060 -0.060
H -0.545 0.623 -1.575 -0.019 0.001 0.262
H -0.310 -1.493 -2.923 -0.025 -0.058 -0.002
H 0.451 -2.281 -1.564 0.007 0.006 -0.011
H -2.879 -3.271 -1.422 0.007 0.005 -0.010